Computed conformers (isolated molecules, atoms numbered as in the SMILES, hydrogens last, ±0.1 kcal/mol)

COC[C@H](C)CBr:

conformer,shape,relative energy (kcal/mol)
1,C1-O2-C3-C4 -177°; O2-C3-C4-C5 -176°; C3-C4-C6-Br7 65°,0.00
2,C1-O2-C3-C4 177°; O2-C3-C4-C5 63°; C3-C4-C6-Br7 -64°,0.26
3,C1-O2-C3-C4 178°; O2-C3-C4-C5 -176°; C3-C4-C6-Br7 -172°,0.65
4,C1-O2-C3-C4 -179°; O2-C3-C4-C5 64°; C3-C4-C6-Br7 -168°,0.97
5,C1-O2-C3-C4 -180°; O2-C3-C4-C5 -62°; C3-C4-C6-Br7 -66°,1.11

18
COC[C@H](C)CBr conformer 1, 0.00 kcal/mol
C 1.78 -1.25 -1.70
O 0.52 -1.01 -1.12
C 0.48 0.22 -0.45
C -0.88 0.38 0.21
C -1.00 1.75 0.87
C -1.19 -0.77 1.15
Br 0.03 -0.85 2.68
H 1.73 -2.21 -2.20
H 2.56 -1.28 -0.93
H 2.03 -0.48 -2.43
H 0.64 1.05 -1.16
H 1.27 0.27 0.31
H -1.63 0.30 -0.58
H -0.87 2.54 0.14
H -0.24 1.87 1.64
H -1.98 1.86 1.34
H -2.18 -0.67 1.58
H -1.08 -1.72 0.65

18
COC[C@H](C)CBr conformer 2, 0.26 kcal/mol
C 1.97 -0.77 1.49
O 1.08 -0.54 0.42
C -0.10 0.10 0.85
C -0.97 0.38 -0.35
C -1.40 -0.91 -1.04
C -0.27 1.26 -1.37
Br 0.13 3.04 -0.68
H 1.51 -1.40 2.25
H 2.28 0.17 1.95
H 2.84 -1.27 1.08
H 0.16 1.04 1.37
H -0.64 -0.54 1.56
H -1.86 0.91 0.01
H -1.92 -1.56 -0.33
H -0.54 -1.45 -1.42
H -2.08 -0.71 -1.87
H 0.68 0.83 -1.67
H -0.89 1.43 -2.25

18
COC[C@H](C)CBr conformer 3, 0.65 kcal/mol
C 1.00 2.23 -1.36
O 0.48 1.51 -0.27
C 0.47 0.13 -0.51
C -0.06 -0.59 0.72
C 0.01 -2.10 0.51
C -1.47 -0.11 1.01
Br -2.14 -0.78 2.71
H 0.99 3.28 -1.10
H 0.40 2.08 -2.26
H 2.03 1.93 -1.58
H 1.48 -0.23 -0.74
H -0.17 -0.10 -1.38
H 0.58 -0.31 1.56
H -0.35 -2.63 1.38
H 1.04 -2.42 0.32
H -0.60 -2.39 -0.35
H -1.51 0.97 1.08
H -2.17 -0.46 0.25

18
COC[C@H](C)CBr conformer 4, 0.97 kcal/mol
C -0.42 0.27 2.58
O -0.56 0.11 1.19
C 0.70 0.07 0.55
C 0.49 -0.08 -0.95
C -0.22 1.12 -1.54
C -0.26 -1.38 -1.20
Br -0.25 -1.86 -3.09
H 0.07 1.21 2.82
H 0.15 -0.55 3.02
H -1.42 0.27 3.01
H 1.29 -0.76 0.94
H 1.25 1.00 0.75
H 1.48 -0.18 -1.40
H 0.36 2.03 -1.38
H -1.20 1.25 -1.07
H -0.36 1.00 -2.61
H 0.20 -2.22 -0.69
H -1.30 -1.31 -0.92

COC[C@H](C)CC(C)(C)C:

conformer,shape,relative energy (kcal/mol)
1,C1-O2-C3-C4 -178°; O2-C3-C4-C5 -172°; C3-C4-C6-C7 -140°; C4-C6-C7-C8 -55°,0.00
2,C1-O2-C3-C4 178°; O2-C3-C4-C5 -65°; C3-C4-C6-C7 -103°; C4-C6-C7-C8 57°,0.11
3,C1-O2-C3-C4 180°; O2-C3-C4-C5 62°; C3-C4-C6-C7 -95°; C4-C6-C7-C8 57°,0.72
4,C1-O2-C3-C4 180°; O2-C3-C4-C5 70°; C3-C4-C6-C7 -62°; C4-C6-C7-C8 -44°,0.73
5,C1-O2-C3-C4 179°; O2-C3-C4-C5 -63°; C3-C4-C6-C7 -174°; C4-C6-C7-C8 44°,1.04

COC[C@H](C)CC(C)C:

conformer,shape,relative energy (kcal/mol)
1,C1-O2-C3-C4 180°; O2-C3-C4-C5 -62°; C3-C4-C6-C7 -178°; C4-C6-C7-C8 -179°,0.00
2,C1-O2-C3-C4 -179°; O2-C3-C4-C5 66°; C3-C4-C6-C7 -55°; C4-C6-C7-C8 -58°,0.03
3,C1-O2-C3-C4 180°; O2-C3-C4-C5 -175°; C3-C4-C6-C7 -179°; C4-C6-C7-C8 -179°,0.09
4,C1-O2-C3-C4 -180°; O2-C3-C4-C5 62°; C3-C4-C6-C7 -177°; C4-C6-C7-C8 -179°,0.32
5,C1-O2-C3-C4 -179°; O2-C3-C4-C5 -163°; C3-C4-C6-C7 -62°; C4-C6-C7-C8 -59°,0.80

COC[C@H](C)CCl:

conformer,shape,relative energy (kcal/mol)
1,C1-O2-C3-C4 -179°; O2-C3-C4-C5 -176°; C3-C4-C6-Cl7 64°,0.00
2,C1-O2-C3-C4 177°; O2-C3-C4-C5 61°; C3-C4-C6-Cl7 -63°,0.18
3,C1-O2-C3-C4 178°; O2-C3-C4-C5 -177°; C3-C4-C6-Cl7 -176°,0.56
4,C1-O2-C3-C4 -179°; O2-C3-C4-C5 64°; C3-C4-C6-Cl7 -170°,0.83
5,C1-O2-C3-C4 179°; O2-C3-C4-C5 -62°; C3-C4-C6-Cl7 -173°,1.57

18
COC[C@H](C)CCl conformer 1, 0.00 kcal/mol
C 0.63 0.81 -2.56
O 0.03 0.93 -1.30
C 0.57 0.01 -0.38
C -0.15 0.17 0.95
C 0.48 -0.73 2.00
C -1.64 -0.05 0.81
Cl -2.05 -1.73 0.31
H 1.71 0.99 -2.50
H 0.18 1.56 -3.21
H 0.47 -0.18 -2.99
H 1.64 0.20 -0.24
H 0.45 -1.01 -0.75
H -0.04 1.21 1.26
H -0.04 -0.64 2.96
H 1.53 -0.47 2.16
H 0.43 -1.78 1.70
H -2.06 0.60 0.04
H -2.15 0.11 1.75

18
COC[C@H](C)CCl conformer 2, 0.18 kcal/mol
C 0.17 2.19 1.36
O 0.42 1.09 0.52
C -0.61 0.13 0.60
C -0.32 -0.99 -0.38
C 1.00 -1.68 -0.05
C -0.26 -0.48 -1.81
Cl -1.83 0.18 -2.35
H -0.77 2.69 1.09
H 0.99 2.89 1.24
H 0.12 1.88 2.41
H -0.66 -0.27 1.62
H -1.57 0.60 0.37
H -1.14 -1.70 -0.31
H 1.18 -2.52 -0.73
H 1.83 -0.99 -0.14
H 0.99 -2.07 0.97
H 0.47 0.33 -1.91
H -0.01 -1.28 -2.50

18
COC[C@H](C)CCl conformer 3, 0.56 kcal/mol
C 2.45 0.86 -1.01
O 1.20 1.00 -0.38
C 0.64 -0.25 -0.06
C -0.68 -0.05 0.66
C -1.26 -1.40 1.06
C -1.62 0.74 -0.24
Cl -3.16 1.13 0.58
H 3.16 0.33 -0.37
H 2.83 1.86 -1.22
H 2.36 0.31 -1.95
H 0.48 -0.84 -0.98
H 1.32 -0.82 0.57
H -0.49 0.54 1.55
H -2.18 -1.28 1.62
H -1.48 -2.00 0.17
H -0.55 -1.96 1.67
H -1.17 1.68 -0.53
H -1.87 0.16 -1.13

18
COC[C@H](C)CCl conformer 4, 0.83 kcal/mol
C -1.06 -1.64 1.75
O -0.24 -1.01 0.79
C -0.74 0.25 0.42
C 0.17 0.85 -0.64
C 0.18 0.02 -1.91
C 1.56 1.03 -0.05
Cl 2.61 2.00 -1.12
H -0.61 -2.59 2.00
H -2.07 -1.81 1.35
H -1.15 -1.03 2.65
H -0.80 0.90 1.29
H -1.76 0.14 0.01
H -0.23 1.85 -0.86
H -0.82 -0.07 -2.32
H 0.56 -0.98 -1.70
H 0.82 0.48 -2.66
H 2.05 0.07 0.09
H 1.52 1.55 0.90

COC[C@H](C)CN(C)C:

conformer,shape,relative energy (kcal/mol)
1,C1-O2-C3-C4 176°; O2-C3-C4-C5 60°; C3-C4-C6-N7 -59°; C4-C6-N7-C8 164°,0.00
2,C1-O2-C3-C4 -179°; O2-C3-C4-C5 -59°; C3-C4-C6-N7 -56°; C4-C6-N7-C8 171°,0.01
3,C1-O2-C3-C4 -179°; O2-C3-C4-C5 63°; C3-C4-C6-N7 -177°; C4-C6-N7-C8 69°,0.48
4,C1-O2-C3-C4 -80°; O2-C3-C4-C5 -58°; C3-C4-C6-N7 -57°; C4-C6-N7-C8 171°,1.24
5,C1-O2-C3-C4 69°; O2-C3-C4-C5 179°; C3-C4-C6-N7 179°; C4-C6-N7-C8 -171°,1.35

COC[C@H](C)CNC(C)=O:

conformer,shape,relative energy (kcal/mol)
1,C1-O2-C3-C4 179°; O2-C3-C4-C5 -179°; C3-C4-C6-N7 -71°; C4-C6-N7-C8 -127°; C6-N7-C8-C9 177°; hydrogen bond N7-H···O2 2.10 Å,0.00
2,C1-O2-C3-C4 -177°; O2-C3-C4-C5 69°; C3-C4-C6-N7 -52°; C4-C6-N7-C8 -77°; C6-N7-C8-C9 177°,0.56
3,C1-O2-C3-C4 -180°; O2-C3-C4-C5 63°; C3-C4-C6-N7 -171°; C4-C6-N7-C8 78°; C6-N7-C8-C9 -179°,1.15
4,C1-O2-C3-C4 170°; O2-C3-C4-C5 51°; C3-C4-C6-N7 63°; C4-C6-N7-C8 -88°; C6-N7-C8-C9 169°,1.29
5,C1-O2-C3-C4 -180°; O2-C3-C4-C5 -61°; C3-C4-C6-N7 66°; C4-C6-N7-C8 -95°; C6-N7-C8-C9 179°,1.47